**Isomers (calculated, isolated molecules, 298.15 K)**

C4H8BF3O5 (±1 kJ/mol):

| isomer | relative enthalpy (kJ/mol) |
| --- | --- |
| OB(O)[C@@H](O)[C@H](O)COC(F)(F)F | 0 |
| OB(O)[C@@H](O)[C@@H](O)COC(F)(F)F | 0 |

C14H15ClF2N4OS (±4 kJ/mol):

| isomer | relative enthalpy (kJ/mol) |
| --- | --- |
| C=C(NC(C)=O)[C@@H]1NCSc2nc3c(nc21)[C@H](Cl)C[C@H]3C(F)F | 0 |
| CC(C)(C)c1c(CCO)c(F)cc(Cl)c1/N=C(/F)c1nnsn1 | 199 |

C9H17NO3S (±1 kJ/mol):

| isomer | relative enthalpy (kJ/mol) |
| --- | --- |
| CC(=O)N[C@@H]1CCCC[C@H]1S(C)(=O)=O | 0 |
| CC(=O)N[C@@H]1CCCC[C@@H]1S(C)(=O)=O | 3 |

C14H17FN2O2S (±1.3 kJ/mol):

| isomer | relative enthalpy (kJ/mol) |
| --- | --- |
| F[C@@H](C#C[C@@H]1COCC[C@H]2CCN[C@H]21)Oc1cscn1 | 0 |
| F[C@@H](C#C[C@@H]1COCC[C@@H]2CCN[C@H]21)Oc1cscn1 | 1 |
| F[C@@H](C#C[C@@H]1COCC[C@H]2CCN[C@@H]21)Oc1cscn1 | 2 |
| F[C@@H](C#C[C@@H]1COCC[C@@H]2CCN[C@@H]21)Oc1cscn1 | 8 |

C7H18NPSi (±0.8 kJ/mol):

| isomer | relative enthalpy (kJ/mol) |
| --- | --- |
| CP(C)[N@@]1C[C@H]1[Si](C)(C)C | 0 |
| CP(C)[N@@]1C[C@@H]1[Si](C)(C)C | 0 |

C7H8OS (±0.8 kJ/mol):

| isomer | relative enthalpy (kJ/mol) |
| --- | --- |
| C#C/C=C/C(=O)CSC | 0 |
| C#C/C=C\C(=O)CSC | 8 |

C8H9NS (±0.8 kJ/mol):

| isomer | relative enthalpy (kJ/mol) |
| --- | --- |
| C=CC/N=C/c1cccs1 | 0 |
| C=CC/N=C\c1cccs1 | 18 |

C5H6FNO3 (±0.8 kJ/mol):

| isomer | relative enthalpy (kJ/mol) |
| --- | --- |
| C=CO[C@@H](F)/C=C/[N+](=O)[O-] | 0 |
| C=CO[C@@H](F)/C=C\[N+](=O)[O-] | 11 |